Conformers, computed (isolated molecules, atoms numbered as in the SMILES, hydrogens last, ±0.4 kJ/mol)

**CC(=O)NN1CCO[C@H](C(F)(F)F)C1**

{"conformer": "1", "shape": "C1-C2-N4-N5 176°; C2-N4-N5-C6 65°; O8-C9-C10-F11 -61°; N4 on N5 equatorial; C10 on C9 equatorial", "delta_e_kj_per_mol": 0.0}
{"conformer": "2", "shape": "C1-C2-N4-N5 -1°; C2-N4-N5-C6 -119°; O8-C9-C10-F11 -62°; N4 on N5 equatorial; C10 on C9 equatorial", "delta_e_kj_per_mol": 0.5}
{"conformer": "3", "shape": "C1-C2-N4-N5 -173°; C2-N4-N5-C6 -150°; O8-C9-C10-F11 -61°; N4 on N5 equatorial; C10 on C9 equatorial", "delta_e_kj_per_mol": 7.4}
{"conformer": "4", "shape": "C1-C2-N4-N5 12°; C2-N4-N5-C6 107°; O8-C9-C10-F11 178°; N4 on N5 axial; C10 on C9 equatorial", "delta_e_kj_per_mol": 12.0}
{"conformer": "5", "shape": "C1-C2-N4-N5 -176°; C2-N4-N5-C6 -74°; O8-C9-C10-F11 -180°; N4 on N5 axial; C10 on C9 equatorial", "delta_e_kj_per_mol": 14.4}

**CC(=O)OCC(=O)NCCl**

{"conformer": "1", "shape": "C1-C2-O4-C5 179°; C2-O4-C5-C6 176°; O4-C5-C6-O7 175°; C5-C6-N8-C9 174°; C6-N8-C9-Cl10 -92°", "delta_e_kj_per_mol": 0.0}
{"conformer": "2", "shape": "C1-C2-O4-C5 174°; C2-O4-C5-C6 88°; O4-C5-C6-O7 119°; C5-C6-N8-C9 -174°; C6-N8-C9-Cl10 89°; hydrogen bond N8-H···O3 2.04 Å", "delta_e_kj_per_mol": 0.3}
{"conformer": "3", "shape": "C1-C2-O4-C5 -178°; C2-O4-C5-C6 -89°; O4-C5-C6-O7 173°; C5-C6-N8-C9 -172°; C6-N8-C9-Cl10 91°", "delta_e_kj_per_mol": 2.2}
{"conformer": "4", "shape": "C1-C2-O4-C5 -177°; C2-O4-C5-C6 66°; O4-C5-C6-O7 46°; C5-C6-N8-C9 14°; C6-N8-C9-Cl10 -84°", "delta_e_kj_per_mol": 13.9}
{"conformer": "5", "shape": "C1-C2-O4-C5 -176°; C2-O4-C5-C6 -125°; O4-C5-C6-O7 -111°; C5-C6-N8-C9 -7°; C6-N8-C9-Cl10 -92°", "delta_e_kj_per_mol": 15.4}

**C=C[C@H](S/C=C/B(O)O)C(=O)O**

{"conformer": "1", "shape": "C1-C2-C3-S4 -113°; C2-C3-S4-C5 70°; C3-S4-C5-C6 168°; C5-C6-B7-O8 180°; C6-B7-O8-H19 0°", "delta_e_kj_per_mol": 0.0}
{"conformer": "2", "shape": "C1-C2-C3-S4 -113°; C2-C3-S4-C5 68°; C3-S4-C5-C6 160°; C5-C6-B7-O8 -9°; C6-B7-O8-H19 -4°", "delta_e_kj_per_mol": 4.6}
{"conformer": "3", "shape": "C1-C2-C3-S4 -118°; C2-C3-S4-C5 69°; C3-S4-C5-C6 161°; C5-C6-B7-O8 -5°; C6-B7-O8-H19 -3°", "delta_e_kj_per_mol": 5.2}
{"conformer": "4", "shape": "C1-C2-C3-S4 -114°; C2-C3-S4-C5 71°; C3-S4-C5-C6 171°; C5-C6-B7-O8 2°; C6-B7-O8-H19 -180°", "delta_e_kj_per_mol": 11.0}

**C=C(C)CC(=O)C=[N+]=[N-]**

{"conformer": "1", "shape": "C1-C2-C4-C5 -116°; C2-C4-C5-O6 -98°; C4-C5-C7-N8 2°", "delta_e_kj_per_mol": 0.0}
{"conformer": "2", "shape": "C1-C2-C4-C5 112°; C2-C4-C5-O6 -3°; C4-C5-C7-N8 -1°", "delta_e_kj_per_mol": 5.3}
{"conformer": "3", "shape": "C1-C2-C4-C5 -107°; C2-C4-C5-O6 84°; C4-C5-C7-N8 -1°", "delta_e_kj_per_mol": 7.1}

**C[C@H]1C[C@H]2C[C@H](NC(=O)CCl)OC[C@@H]2S1**

{"conformer": "1", "shape": "C5-C6-N7-C8 149°; C6-N7-C8-O9 -4°; N7-C8-C10-Cl11 2°; C3 on C4 equatorial; N7 on C6 axial; S15 on C14 equatorial", "delta_e_kj_per_mol": 0.0}
{"conformer": "2", "shape": "C5-C6-N7-C8 74°; C6-N7-C8-O9 -9°; N7-C8-C10-Cl11 -4°; C3 on C4 equatorial; N7 on C6 axial; S15 on C14 equatorial", "delta_e_kj_per_mol": 0.8}

**C[C@H]1C[C@H]2C[C@@H](NC(=O)CCl)OC[C@H]2S1**

{"conformer": "1", "shape": "C5-C6-N7-C8 -81°; C6-N7-C8-O9 4°; N7-C8-C10-Cl11 0°", "delta_e_kj_per_mol": 0.0}
{"conformer": "2", "shape": "C5-C6-N7-C8 -72°; C6-N7-C8-O9 7°; N7-C8-C10-Cl11 3°", "delta_e_kj_per_mol": 8.6}
{"conformer": "3", "shape": "C5-C6-N7-C8 -73°; C6-N7-C8-O9 7°; N7-C8-C10-Cl11 1°", "delta_e_kj_per_mol": 8.6}